## Calculated vibrations (isolated molecules, harmonic)

### O=C(O)COS(=O)(=O)O, C2H4O6S

Harmonic vibrations (cm^-1): 55, 100, 172, 243, 294, 341, 387, 463, 503, 548, 560, 591, 655, 665, 690, 775, 883, 917, 1038, 1122, 1198, 1238, 1298, 1303, 1348, 1454, 1465, 1483, 1808, 3090, 3151, 3487, 3766
Zero-point energy: 222 kJ/mol
Entropy at 298.15 K (vibrations below 60 cm^-1 counted as 60): 379.6 J/(mol K)
Rotational constants (GHz): 3.381, 0.986, 0.908

### C/N=C(/C[SiH3])C(F)(F)F, C4H8F3NSi

Harmonic vibrations (cm^-1): 19, 62, 90, 108, 147, 218, 263, 273, 318, 368, 476, 506, 512, 539, 575, 655, 705, 773, 788, 854, 940, 963, 970, 1006, 1102, 1122, 1173, 1186, 1195, 1201, 1231, 1348, 1447, 1452, 1498, 1520, 1724, 2259, 2266, 2269, 3052, 3069, 3123, 3132, 3139
Zero-point energy: 309 kJ/mol
Entropy at 298.15 K (vibrations below 60 cm^-1 counted as 60): 426.9 J/(mol K)
Rotational constants (GHz): 1.819, 1.052, 0.821